Electron affinities of radicals, calculated (gas phase, 298.15 K, ±0.6 kcal/mol):

| radical | anion | electron affinity (kcal/mol) |
| --- | --- | --- |
| COc1ccc([CH]S(N)(=O)=O)cc1 | COc1ccc([CH-]S(N)(=O)=O)cc1 | 48.0 |
| C[Si](C)(C)[CH]S(N)(=O)=O | C[Si](C)(C)[CH-]S(N)(=O)=O | 58.2 |
| N#Cc1ccc([CH]S(N)(=O)=O)cc1 | N#Cc1ccc([CH-]S(N)(=O)=O)cc1 | 65.5 |
| C[Si](C)(C)CS([NH])(=O)=O | C[Si](C)(C)CS([NH-])(=O)=O | 74.3 |
| COc1ccc(CS([NH])(=O)=O)cc1 | COc1ccc(CS([NH-])(=O)=O)cc1 | 76.7 |
| N#Cc1ccc(CS([NH])(=O)=O)cc1 | N#Cc1ccc(CS([NH-])(=O)=O)cc1 | 85.9 |